**Bonds broken and formed, computed (isolated molecules, 298.15 K, bond dissociation enthalpies in kJ/mol, machine-learned potential, ±2 kJ/mol)**

CC1CC(N)CCC1N + chloromethane, CCl -> ethane, CC + NC1CCC(N)C(Cl)C1; broken C-C in CC1CC(N)CCC1N 373.9, C-Cl in chloromethane, CCl 349.7; formed C-C in ethane, CC 376.5, C-Cl in NC1CCC(N)C(Cl)C1 364.5; ΔH 723.6 - 741.0 = -17.4 kJ/mol